# Geometry of C1CO[C@H]2O[C@H]3CNC[C@@H]3[C@H]2SC1, C9H15NO2S, calculated (isolated molecules, Å, at the energy minimum)

28
C9H15NO2S
H 1.1420 -2.4696 0.5385
H -3.6682 -0.8430 -0.3134
H 2.8358 1.1209 -2.2140
C 1.8999 1.1906 -1.6640
C -1.7276 -1.5867 -0.7573
C -2.7892 -1.1777 0.2459
S -0.9885 -0.4508 2.2850
H 1.2667 -0.6121 1.8610
H 2.6141 -0.1342 -0.1549
H -3.0794 -2.0564 0.8226
C 0.6955 0.6977 0.2790
C 1.4102 1.9900 0.5942
H -2.1405 0.8521 0.6317
C 0.4905 -1.6889 0.1449
C 0.4251 -0.4870 1.1747
H -2.1661 -2.2417 -1.5086
H 2.8183 2.7859 -0.7097
C -2.3670 -0.0604 1.1852
N 1.8989 2.3776 -0.7633
O 1.0670 -1.1531 -1.0575
H -0.2004 0.9374 -0.3007
H 0.7648 2.7667 0.9986
C 1.6699 0.0657 -0.6837
H -3.1784 0.1804 1.8724
H -1.3122 -0.7239 -1.2801
H 2.2274 1.8148 1.3007
O -0.6863 -2.3443 -0.1476
H 1.0778 1.2500 -2.3798

Rotational constants (GHz): 1.187, 0.582, 0.488